**Bond lengths and angles, calculated (gas phase, atoms numbered as in the SMILES, hydrogens last)**

Cc1cc(B(O)O)cc([C@@](C)(CNO)Sc2nnc(C)o2)c1

{"bond": "C1-C2", "length_angstrom": 1.503}
{"bond": "C2:C3", "length_angstrom": 1.394}
{"bond": "C3:C4", "length_angstrom": 1.398}
{"bond": "C4-B5", "length_angstrom": 1.578}
{"bond": "B5-O6", "length_angstrom": 1.366}
{"bond": "B5-O7", "length_angstrom": 1.354}
{"bond": "C4:C8", "length_angstrom": 1.399}
{"bond": "C8:C9", "length_angstrom": 1.396}
{"bond": "C9-C10", "length_angstrom": 1.518}
{"bond": "C10-C11", "length_angstrom": 1.524}
{"bond": "C10-C12", "length_angstrom": 1.533}
{"bond": "C12-N13", "length_angstrom": 1.458}
{"bond": "N13-O14", "length_angstrom": 1.437}
{"bond": "C10-S15", "length_angstrom": 1.881}
{"bond": "S15-C16", "length_angstrom": 1.734}
{"bond": "C16:N17", "length_angstrom": 1.293}
{"bond": "N17:N18", "length_angstrom": 1.397}
{"bond": "N18:C19", "length_angstrom": 1.295}
{"bond": "C19-C20", "length_angstrom": 1.477}
{"bond": "C19:O21", "length_angstrom": 1.347}
{"bond": "C9:C22", "length_angstrom": 1.397}
{"bond": "C22:C2", "length_angstrom": 1.392}
{"bond": "O21:C16", "length_angstrom": 1.367}
{"bond": "C1-H23", "length_angstrom": 1.089}
{"bond": "C1-H24", "length_angstrom": 1.089}
{"bond": "C1-H25", "length_angstrom": 1.091}
{"bond": "C3-H26", "length_angstrom": 1.085}
{"bond": "O6-H27", "length_angstrom": 0.957}
{"bond": "O7-H28", "length_angstrom": 0.965}
{"bond": "C8-H29", "length_angstrom": 1.080}
{"bond": "C11-H30", "length_angstrom": 1.090}
{"bond": "C11-H31", "length_angstrom": 1.087}
{"bond": "C11-H32", "length_angstrom": 1.088}
{"bond": "C12-H33", "length_angstrom": 1.095}
{"bond": "C12-H34", "length_angstrom": 1.089}
{"bond": "N13-H35", "length_angstrom": 1.013}
{"bond": "O14-H36", "length_angstrom": 0.959}
{"bond": "C20-H37", "length_angstrom": 1.088}
{"bond": "C20-H38", "length_angstrom": 1.085}
{"bond": "C20-H39", "length_angstrom": 1.089}
{"bond": "C22-H40", "length_angstrom": 1.082}

{"angle": "C1-C2-C3", "value_degrees": 121.0}
{"angle": "C1-C2-C22", "value_degrees": 120.3}
{"angle": "C3-C2-C22", "value_degrees": 118.6}
{"angle": "C2-C3-C4", "value_degrees": 121.6}
{"angle": "C3-C4-B5", "value_degrees": 121.1}
{"angle": "C3-C4-C8", "value_degrees": 118.0}
{"angle": "B5-C4-C8", "value_degrees": 120.8}
{"angle": "C4-B5-O6", "value_degrees": 121.3}
{"angle": "C4-B5-O7", "value_degrees": 122.9}
{"angle": "O6-B5-O7", "value_degrees": 115.7}
{"angle": "C4-C8-C9", "value_degrees": 121.9}
{"angle": "C8-C9-C10", "value_degrees": 120.2}
{"angle": "C8-C9-C22", "value_degrees": 118.0}
{"angle": "C10-C9-C22", "value_degrees": 121.6}

Cc1cc(B(O)O)ncc1Cl

{"bond": "C1-C2", "length_angstrom": 1.495}
{"bond": "C2:C3", "length_angstrom": 1.393}
{"bond": "C3:C4", "length_angstrom": 1.391}
{"bond": "C4-B5", "length_angstrom": 1.572}
{"bond": "B5-O6", "length_angstrom": 1.359}
{"bond": "B5-O7", "length_angstrom": 1.355}
{"bond": "C4:N8", "length_angstrom": 1.350}
{"bond": "N8:C9", "length_angstrom": 1.328}
{"bond": "C9:C10", "length_angstrom": 1.391}
{"bond": "C10-Cl11", "length_angstrom": 1.728}
{"bond": "C10:C2", "length_angstrom": 1.392}
{"bond": "C1-H12", "length_angstrom": 1.089}
{"bond": "C1-H13", "length_angstrom": 1.089}
{"bond": "C1-H14", "length_angstrom": 1.087}
{"bond": "C3-H15", "length_angstrom": 1.082}
{"bond": "O6-H16", "length_angstrom": 0.959}
{"bond": "O7-H17", "length_angstrom": 0.965}
{"bond": "C9-H18", "length_angstrom": 1.082}

{"angle": "C1-C2-C3", "value_degrees": 122.2}
{"angle": "C1-C2-C10", "value_degrees": 122.1}
{"angle": "C3-C2-C10", "value_degrees": 115.6}
{"angle": "C2-C3-C4", "value_degrees": 121.0}
{"angle": "C3-C4-B5", "value_degrees": 123.9}
{"angle": "C3-C4-N8", "value_degrees": 121.8}
{"angle": "B5-C4-N8", "value_degrees": 114.3}
{"angle": "C4-B5-O6", "value_degrees": 119.6}
{"angle": "C4-B5-O7", "value_degrees": 119.1}
{"angle": "O6-B5-O7", "value_degrees": 121.3}
{"angle": "C4-N8-C9", "value_degrees": 118.1}
{"angle": "N8-C9-C10", "value_degrees": 122.6}
{"angle": "C9-C10-Cl11", "value_degrees": 118.7}
{"angle": "C9-C10-C2", "value_degrees": 120.8}

Cc1cc(Br)nnc1CC(=O)c1cccc(C(C)(C)C)c1

{"bond": "C1-C2", "length_angstrom": 1.497}
{"bond": "C2:C3", "length_angstrom": 1.377}
{"bond": "C3:C4", "length_angstrom": 1.395}
{"bond": "C4-Br5", "length_angstrom": 1.884}
{"bond": "C4:N6", "length_angstrom": 1.315}
{"bond": "N6:N7", "length_angstrom": 1.337}
{"bond": "N7:C8", "length_angstrom": 1.330}
{"bond": "C8-C9", "length_angstrom": 1.506}
{"bond": "C9-C10", "length_angstrom": 1.529}
{"bond": "C10=O11", "length_angstrom": 1.216}
{"bond": "C10-C12", "length_angstrom": 1.488}
{"bond": "C12:C13", "length_angstrom": 1.399}
{"bond": "C13:C14", "length_angstrom": 1.382}
{"bond": "C14:C15", "length_angstrom": 1.397}
{"bond": "C15:C16", "length_angstrom": 1.393}
{"bond": "C16-C17", "length_angstrom": 1.524}
{"bond": "C17-C18", "length_angstrom": 1.526}
{"bond": "C17-C19", "length_angstrom": 1.534}
{"bond": "C17-C20", "length_angstrom": 1.533}
{"bond": "C16:C21", "length_angstrom": 1.399}
{"bond": "C8:C2", "length_angstrom": 1.412}
{"bond": "C21:C12", "length_angstrom": 1.392}
{"bond": "C1-H22", "length_angstrom": 1.090}
{"bond": "C1-H23", "length_angstrom": 1.088}
{"bond": "C1-H24", "length_angstrom": 1.087}
{"bond": "C3-H25", "length_angstrom": 1.080}
{"bond": "C9-H26", "length_angstrom": 1.089}
{"bond": "C9-H27", "length_angstrom": 1.088}
{"bond": "C13-H28", "length_angstrom": 1.080}
{"bond": "C14-H29", "length_angstrom": 1.081}
{"bond": "C15-H30", "length_angstrom": 1.080}
{"bond": "C18-H31", "length_angstrom": 1.091}
{"bond": "C18-H32", "length_angstrom": 1.090}
{"bond": "C18-H33", "length_angstrom": 1.090}
{"bond": "C19-H34", "length_angstrom": 1.091}
{"bond": "C19-H35", "length_angstrom": 1.091}
{"bond": "C19-H36", "length_angstrom": 1.090}
{"bond": "C20-H37", "length_angstrom": 1.091}
{"bond": "C20-H38", "length_angstrom": 1.090}
{"bond": "C20-H39", "length_angstrom": 1.089}
{"bond": "C21-H40", "length_angstrom": 1.081}

{"angle": "C1-C2-C3", "value_degrees": 121.6}
{"angle": "C1-C2-C8", "value_degrees": 122.5}
{"angle": "C3-C2-C8", "value_degrees": 115.9}
{"angle": "C2-C3-C4", "value_degrees": 117.6}
{"angle": "C3-C4-Br5", "value_degrees": 119.2}
{"angle": "C3-C4-N6", "value_degrees": 124.7}
{"angle": "Br5-C4-N6", "value_degrees": 116.1}
{"angle": "C4-N6-N7", "value_degrees": 118.1}
{"angle": "N6-N7-C8", "value_degrees": 120.9}
{"angle": "N7-C8-C9", "value_degrees": 115.1}
{"angle": "N7-C8-C2", "value_degrees": 122.9}
{"angle": "C9-C8-C2", "value_degrees": 122.0}
{"angle": "C8-C9-C10", "value_degrees": 112.8}
{"angle": "C9-C10-O11", "value_degrees": 119.5}

Cc1cc(C#N)c(C(=O)O)c(N(C)[C@@H]2CCO2)c1N

{"bond": "C1-C2", "length_angstrom": 1.500}
{"bond": "C2:C3", "length_angstrom": 1.383}
{"bond": "C3:C4", "length_angstrom": 1.397}
{"bond": "C4-C5", "length_angstrom": 1.430}
{"bond": "C5#N6", "length_angstrom": 1.159}
{"bond": "C4:C7", "length_angstrom": 1.395}
{"bond": "C7-C8", "length_angstrom": 1.496}
{"bond": "C8=O9", "length_angstrom": 1.201}
{"bond": "C8-O10", "length_angstrom": 1.342}
{"bond": "C7:C11", "length_angstrom": 1.389}
{"bond": "C11-N12", "length_angstrom": 1.428}
{"bond": "N12-C13", "length_angstrom": 1.460}
{"bond": "N12-C14", "length_angstrom": 1.410}
{"bond": "C14-C15", "length_angstrom": 1.530}
{"bond": "C15-C16", "length_angstrom": 1.530}
{"bond": "C16-O17", "length_angstrom": 1.449}
{"bond": "C11:C18", "length_angstrom": 1.410}
{"bond": "C18-N19", "length_angstrom": 1.375}
{"bond": "C18:C2", "length_angstrom": 1.411}
{"bond": "O17-C14", "length_angstrom": 1.481}
{"bond": "C1-H20", "length_angstrom": 1.091}
{"bond": "C1-H21", "length_angstrom": 1.087}
{"bond": "C1-H22", "length_angstrom": 1.093}
{"bond": "C3-H23", "length_angstrom": 1.081}
{"bond": "O10-H24", "length_angstrom": 0.967}
{"bond": "C13-H25", "length_angstrom": 1.092}
{"bond": "C13-H26", "length_angstrom": 1.089}
{"bond": "C13-H27", "length_angstrom": 1.088}
{"bond": "C14-H28", "length_angstrom": 1.090}
{"bond": "C15-H29", "length_angstrom": 1.085}
{"bond": "C15-H30", "length_angstrom": 1.085}
{"bond": "C16-H31", "length_angstrom": 1.089}
{"bond": "C16-H32", "length_angstrom": 1.089}
{"bond": "N19-H33", "length_angstrom": 1.004}
{"bond": "N19-H34", "length_angstrom": 1.015}

{"angle": "C1-C2-C3", "value_degrees": 120.8}
{"angle": "C1-C2-C18", "value_degrees": 119.7}
{"angle": "C3-C2-C18", "value_degrees": 119.6}
{"angle": "C2-C3-C4", "value_degrees": 121.5}
{"angle": "C3-C4-C5", "value_degrees": 120.4}
{"angle": "C3-C4-C7", "value_degrees": 118.8}
{"angle": "C5-C4-C7", "value_degrees": 120.8}
{"angle": "C4-C5-N6", "value_degrees": 179.9}
{"angle": "C4-C7-C8", "value_degrees": 121.0}
{"angle": "C4-C7-C11", "value_degrees": 121.0}
{"angle": "C8-C7-C11", "value_degrees": 117.9}
{"angle": "C7-C8-O9", "value_degrees": 124.5}
{"angle": "C7-C8-O10", "value_degrees": 111.8}
{"angle": "O9-C8-O10", "value_degrees": 123.7}